**Vibrations of CCC[C@@H]1CCC[C@@H]2CN(C)CN[C@]12B(O)O, C12H25BN2O2 (calculated, gas phase, harmonic)**

Harmonic vibrations (cm^-1): 51, 56, 74, 96, 118, 137, 150, 175, 199, 213, 229, 246, 255, 260, 277, 292, 313, 364, 383, 392, 402, 437, 477, 487, 499, 522, 555, 562, 592, 633, 661, 699, 741, 799, 816, 864, 876, 885, 912, 928, 962, 987, 991, 1002, 1020, 1024, 1051, 1055, 1069, 1077, 1094, 1106, 1113, 1123, 1132, 1144, 1155, 1174, 1186, 1202, 1210, 1234, 1243, 1268, 1276, 1294, 1308, 1314, 1335, 1337, 1343, 1349, 1363, 1372, 1382, 1385, 1388, 1395, 1400, 1407, 1415, 1425, 1453, 1477, 1482, 1490, 1496, 1497, 1500, 1502, 1505, 1507, 1514, 1516, 1536, 2907, 2934, 2952, 2990, 2998, 3014, 3024, 3026, 3026, 3028, 3032, 3049, 3052, 3061, 3075, 3075, 3077, 3080, 3102, 3107, 3113, 3122, 3534, 3848, 3892
Zero-point energy: 237.8 kcal/mol
Entropy at 298.15 K (vibrations below 60 cm^-1 counted as 60): 550.8 J/(mol K)
Rotational constants (GHz): 0.660, 0.402, 0.309